Torsional profiles, computed (gas phase, the rest relaxed at each angle, atoms numbered as in the SMILES, hydrogens last, ±0.1 kcal/mol)

**BrCCBr**

Br1-C2-C3-Br4 angle (degrees): relative energy (kcal/mol)
- 0: 8.9
- 30: 5.9
- 60: 2.1
- 90: 3.1
- 120: 5.0
- 150: 2.2
- 180: 0.0
- 210: 2.2
- 240: 5.0
- 270: 3.1
- 300: 2.1
- 330: 5.9

**CSc1cccnc1[SiH3]**

C1-S2-C3-C4 angle (degrees): relative energy (kcal/mol)
- 0: 0.5
- 30: 0.6
- 60: 0.5
- 90: 0.0
- 120: 1.6
- 150: 3.2
- 180: 5.4
- 210: 3.2
- 240: 1.6
- 270: 0.0
- 300: 0.5
- 330: 0.6

**O=C[C@@H]1CC1=O**

O1-C2-C3-C4 angle (degrees): relative energy (kcal/mol)
- 0: 0.0
- 30: 0.8
- 60: 2.8
- 90: 4.7
- 120: 5.8
- 150: 4.6
- 180: 2.1
- 210: 1.3
- 240: 2.6
- 270: 5.2
- 300: 5.4
- 330: 2.2

**CC#C[C@@H]1CC[C@@H]1c1ccc([N+](=O)[O-])cc1**

C10-C11-N12-O13 angle (degrees): relative energy (kcal/mol)
- 0: 0.0
- 30: 0.9
- 60: 3.7
- 90: 5.7
- 120: 3.8
- 150: 0.9
- 180: 0.0
- 210: 0.9
- 240: 3.7
- 270: 5.7
- 300: 3.8
- 330: 0.9

**CC(=O)C(C)=C=O**

C1-C2-C4-C5 angle (degrees): relative energy (kcal/mol)
- 0: 2.2
- 30: 3.9
- 60: 8.3
- 90: 11.9
- 120: 7.6
- 150: 2.1
- 180: 0.0
- 210: 2.1
- 240: 7.6
- 270: 11.9
- 300: 8.3
- 330: 3.9